# Calculated bond strengths (gas phase, 298.15 K, some bonds left out, from a machine-learned potential, ±0.02 eV)

## CC(=O)C(C)OO

bond,radicals formed,bond dissociation enthalpy (eV)
C-C,[CH3] + CC([C]=O)OO,3.689
C-O,C[CH]C(C)=O + [O]O,2.718
O-O,CC(=O)C(C)[O] + [OH],1.912
C-H,[CH2]C(=O)C(C)OO + [H],4.210
C-H,[CH2]C(OO)C(C)=O + [H],4.451
O-H,CC(=O)C(C)O[O] + [H],3.792

## CC(=O)CC(C)OO

bond,radicals formed,bond dissociation enthalpy (eV)
C-C,[CH3] + CC(C[C]=O)OO,3.713
C-C,C[C]=O + [CH2]C(C)OO,3.715
C-O,C[CH]CC(C)=O + [O]O,3.146
O-O,CC(=O)CC(C)[O] + [OH],2.023
C-H,[CH2]C(=O)CC(C)OO + [H],4.162
C-H,CC(=O)[CH]C(C)OO + [H],4.085
C-H,[CH2]C(CC(C)=O)OO + [H],4.459
O-H,CC(=O)CC(C)O[O] + [H],3.729